Computed deprotonation enthalpies (gas phase, 298.15 K, from a machine-learned potential, ±1.9 kJ/mol)

O=C(CCO)OCS

ion formed: atom | deprotonation enthalpy (kJ/mol)
O=C(CCO)OC[S-]: S | 1416.1
O=C([CH-]CO)OCS: C | 1494.8
O=C(CC[O-])OCS: O | 1543.5

CCCCOS(=O)(=O)O

CCCCOS(=O)(=O)[O-]: O | 1308.6

CNc1nnsn1

C[N-]c1nnsn1: N | 1469.6

O=CCOC(=O)CCl

O=C[CH-]OC(=O)CCl: C | 1449.2
O=CCOC(=O)[CH-]Cl: C | 1469.3

CC(N)CCF

CC([NH-])CCF: N | 1631.7

CS(=O)(=O)CC(=O)OO

CS(=O)(=O)[CH-]C(=O)OO: C | 1382.3
CS(=O)(=O)CC(=O)O[O-]: O | 1422.0
[CH2-]S(=O)(=O)CC(=O)OO: C | 1460.8